# Computed reaction enthalpies from bond strengths (gas phase, 298.15 K, bond dissociation enthalpies in kJ/mol, ±2 kJ/mol)

C=CC=CN=[N+]=[N-] + hydrogen bromide (Br) → [N-]=[N+]=NC=CBr + ethylene (C=C)
Broken: C-C in C=CC=CN=[N+]=[N-] 493.4, Br-H in hydrogen bromide (Br) 364.7
Formed: C-Br in [N-]=[N+]=NC=CBr 336.8, C-H in ethylene (C=C) 462.1
ΔH = 858.1 - 798.9 = 59.2 kJ/mol

C=CCC=CN=[N+]=[N-] + methane (C) → CCC=CN=[N+]=[N-] + ethylene (C=C)
Broken: C-C in C=CCC=CN=[N+]=[N-] 346.4, C-H in methane (C) 438.0
Formed: C-C in CCC=CN=[N+]=[N-] 301.8, C-H in ethylene (C=C) 462.1
ΔH = 784.4 - 763.9 = 20.5 kJ/mol